## Enthalpies of homolysis of Nc1ccnc(Br)c1 (calculated, isolated molecules, 298.15 K, ±0.5 kcal/mol)

{"bond": "C-H", "radicals_formed": "Nc1[c]c(Br)ncc1 + [H]", "enthalpy_of_homolysis_kcal_per_mol": 114.8}
{"bond": "C-H", "radicals_formed": "Nc1[c]cnc(Br)c1 + [H]", "enthalpy_of_homolysis_kcal_per_mol": 114.6}
{"bond": "C-H", "radicals_formed": "Nc1c[c]nc(Br)c1 + [H]", "enthalpy_of_homolysis_kcal_per_mol": 108.3}
{"bond": "C-N", "radicals_formed": "[NH2] + Brc1c[c]ccn1", "enthalpy_of_homolysis_kcal_per_mol": 106.9}
{"bond": "N-H", "radicals_formed": "[NH]c1ccnc(Br)c1 + [H]", "enthalpy_of_homolysis_kcal_per_mol": 97.1}
{"bond": "C-Br", "radicals_formed": "Nc1c[c]ncc1 + [Br]", "enthalpy_of_homolysis_kcal_per_mol": 77.9}